## Calculated electron affinities of radicals (gas phase, 298.15 K, ±0.5 kcal/mol)

radical	anion	electron affinity (kcal/mol)
[O]CCCC1CCC1	[O-]CCCC1CCC1	43.5